**Enthalpies of isomers of C6H14ClO2P, calculated (gas phase, 298.15 K, machine-learned potential, ±0.8 kJ/mol)**

isomer	relative enthalpy (kJ/mol)
CP(C)[C@H](O)[C@H](O)CCCl	9
CP(C)[C@H](O)[C@@H](O)CCCl	0